## Electron affinities of radicals, computed (gas phase, 298.15 K, ±0.5 kcal/mol)

radical: anion, electron affinity (kcal/mol)
CCC1=C[N]C(C)=C1: CCc1c[n-]c(C)c1, 44.7
CCSc1nnc([O])s1: CCSc1nnc([O-])s1, 69.1
CCOc1nonc1[O]: CCOc1nonc1[O-], 69.8
CCOC1=NN=N[N]1: CCOc1nnn[n-]1, 82.8